## Bond strengths, computed (gas phase, 298.15 K, some bonds left out, ±0.5 kcal/mol)

### CC(=O)NC=Cc1ccncc1

bond,radicals formed,bond dissociation enthalpy (kcal/mol)
C-C,[CH]=CNC(C)=O + [c]1ccncc1,117.7
C-H,CC(=O)NC=Cc1[c]cncc1 + [H] (hydrogen atom),113.2
C-N,CC([NH])=O + [CH]=Cc1ccncc1,110.8
C-H,CC(=O)N[C]=Cc1ccncc1 + [H] (hydrogen atom),109.1
C-H,CC(=O)NC=Cc1c[c]ncc1 + [H] (hydrogen atom),107.2
C-H,CC(=O)NC=[C]c1ccncc1 + [H] (hydrogen atom),107.1
C-H,[CH2]C(=O)NC=Cc1ccncc1 + [H] (hydrogen atom),97.8
N-H,CC(=O)[N]C=Cc1ccncc1 + [H] (hydrogen atom),90.8
C-C,[CH3] (methyl radical) + O=[C]NC=Cc1ccncc1,89.8
C-N,C[C]=O (acetyl radical) + [NH]C=Cc1ccncc1,78.4

### CC(=O)Oc1cc(C(C)C)cc(C2CC2)c1

bond,radicals formed,bond dissociation enthalpy (kcal/mol)
C-H,CC(=O)Oc1[c]c(C(C)C)cc(C2CC2)c1 + [H] (hydrogen atom),113.2
C-H,CC(=O)Oc1[c]c(C2CC2)cc(C(C)C)c1 + [H] (hydrogen atom),113.0
C-C,CC(=O)Oc1c[c]cc(C(C)C)c1 + [CH]1CC1,112.8
C-H,CC(=O)Oc1cc(C(C)C)[c]c(C2CC2)c1 + [H] (hydrogen atom),112.8
C-H,CC(=O)Oc1cc(C(C)C)cc(C2[CH]C2)c1 + [H] (hydrogen atom),108.3
C-H,[CH2]C(C)c1cc(OC(C)=O)cc(C2CC2)c1 + [H] (hydrogen atom),101.5
C-C,CC(=O)Oc1c[c]cc(C2CC2)c1 + C[CH]C (isopropyl radical),101.0
C-O,CC([O])=O + CC(C)c1c[c]cc(C2CC2)c1,100.0
C-H,[CH2]C(=O)Oc1cc(C(C)C)cc(C2CC2)c1 + [H] (hydrogen atom),98.7
C-H,CC(=O)Oc1cc([C]2CC2)cc(C(C)C)c1 + [H] (hydrogen atom),97.6
C-C,[CH3] (methyl radical) + CC(C)c1cc(O[C]=O)cc(C2CC2)c1,93.6
C-H,C[C](C)c1cc(OC(C)=O)cc(C2CC2)c1 + [H] (hydrogen atom),86.8
C-C,C[CH]c1cc(OC(C)=O)cc(C2CC2)c1 + [CH3] (methyl radical),77.4
C-O,C[C]=O (acetyl radical) + CC(C)c1cc([O])cc(C2CC2)c1,75.6

### NC(=O)C1CCCC(C2CC2)N1

bond,radicals formed,bond dissociation enthalpy (kcal/mol)
N-H,[NH]C(=O)C1CCCC(C2CC2)N1 + [H] (hydrogen atom),113.8
C-H,NC(=O)C1CCCC(C2[CH]C2)N1 + [H] (hydrogen atom),109.2
C-H,NC(=O)C1CCCC([C]2CC2)N1 + [H] (hydrogen atom),107.7
C-H,NC(=O)C1CC[CH]C(C2CC2)N1 + [H] (hydrogen atom),101.3
C-N,[NH2] (amino radical) + O=[C]C1CCCC(C2CC2)N1,101.0
C-H,NC(=O)C1[CH]CCC(C2CC2)N1 + [H] (hydrogen atom),100.4
C-H,NC(=O)C1C[CH]CC(C2CC2)N1 + [H] (hydrogen atom),99.3
N-H,NC(=O)C1CCCC(C2CC2)[N]1 + [H] (hydrogen atom),94.4
C-C,NC(=O)C1CCC[CH]N1 + [CH]1CC1,94.1
C-H,NC(=O)C1CCC[C](C2CC2)N1 + [H] (hydrogen atom),91.8
C-C,N[C]=O + [CH]1CCCC(C2CC2)N1,82.0

### FC(F)(F)OC=CC=Nc1ccccc1

bond,radicals formed,bond dissociation enthalpy (kcal/mol)
C-F,[F] (fluorine atom) + F[C](F)OC=CC=Nc1ccccc1,127.7
C-H,FC(F)(F)OC=CC=Nc1cc[c]cc1 + [H] (hydrogen atom),113.3
C-H,FC(F)(F)O[C]=CC=Nc1ccccc1 + [H] (hydrogen atom),112.8
C-H,FC(F)(F)OC=CC=Nc1[c]cccc1 + [H] (hydrogen atom),112.6
C-H,FC(F)(F)OC=CC=Nc1c[c]ccc1 + [H] (hydrogen atom),112.5
C-O,[O]C(F)(F)F + [CH]=CC=Nc1ccccc1,110.0
C-C,[CH]=COC(F)(F)F + [CH]=Nc1ccccc1,108.5
C-H,FC(F)(F)OC=[C]C=Nc1ccccc1 + [H] (hydrogen atom),108.4
C-H,FC(F)(F)OC=C[C]=Nc1ccccc1 + [H] (hydrogen atom),97.6
C-N,[N]=CC=COC(F)(F)F + [c]1ccccc1 (phenyl radical),93.2
C-O,F[C](F)F + [O]C=CC=Nc1ccccc1,72.5

### C=CC=C(N)C=O

bond,radicals formed,bond dissociation enthalpy (kcal/mol)
C-C,[CH]=C (vinyl radical) + [CH]=C(N)C=O,119.5
C-H,[CH]=CC=C(N)C=O + [H] (hydrogen atom),110.3
C-N,C=CC=[C]C=O + [NH2] (amino radical),108.5
C-H,C=C[C]=C(N)C=O + [H] (hydrogen atom),106.3
C-C,C=CC=[C]N + [CH]=O (formyl radical),98.0
C-H,C=CC=C(N)[C]=O + [H] (hydrogen atom),93.3
C-H,C=[C]C=C(N)C=O + [H] (hydrogen atom),91.6
N-H,C=CC=C([NH])C=O + [H] (hydrogen atom),88.5